**Tautomers (computed, isolated molecules, 298.15 K, from a machine-learned potential, ±1.5 kJ/mol)**

| tautomer A | tautomer B | ΔH (A to B) (kJ/mol) | ΔG (A to B) (kJ/mol) |
| --- | --- | --- | --- |
| CN=C(O)OCC#N | CNC(=O)OCC#N | -80.7 | -82.0 |
| OC1=CCO1 | O=C1CCO1 | -135.3 | -133.8 |
| COc1cc(=N)cc[nH]1 | COc1cc(N)ccn1 | -84.0 | -83.4 |
| N=CC(O)OC=CO | NCC(=O)OCC=O | -115.0 | -118.2 |
| NC=C(O)OC=CO | NCC(=O)OCC=O | -131.3 | -135.0 |
| NC=C(O)OCC=O | NCC(=O)OCC=O | -108.2 | -111.4 |
| NCC(=O)OC=CO | NCC(=O)OCC=O | -28.3 | -27.5 |
| CC(=CO)O[N+](=O)[O-] | CC(C=O)O[N+](=O)[O-] | -23.8 | -23.8 |
| C=C(S)OCC(F)(F)F | CC(=S)OCC(F)(F)F | -62.8 | -62.9 |